Calculated geometry and vibrations (gas phase, Å, at the energy minimum)

**C=C(C)C(=O)C(=O)CCl, C6H7ClO2**

16
C=C(C)C(=O)C(=O)CCl
H -2.211 0.498 1.839
O -1.303 0.957 -0.796
C 0.780 0.028 -2.570
C 0.700 -0.841 1.523
C -1.166 0.763 1.994
O 0.234 -1.927 -1.310
C -0.282 -0.039 1.092
H -1.075 1.825 1.773
H 1.318 -1.405 0.841
Cl 2.085 1.075 -1.953
H 0.030 0.669 -3.020
H -0.906 0.590 3.036
H 0.898 -0.946 2.581
H 1.201 -0.671 -3.284
C -0.511 0.146 -0.354
C 0.209 -0.723 -1.391

Vibrational wavenumbers, cm⁻¹: 40, 44, 76, 139, 163, 189, 280, 308, 331, 406, 455, 553, 592, 652, 700, 771, 852, 902, 952, 967, 1008, 1049, 1073, 1159, 1254, 1280, 1385, 1421, 1454, 1463, 1482, 1499, 1680, 1714, 1773, 3051, 3111, 3119, 3144, 3160, 3191, 3256
Zero-point energy: 74.5 kcal/mol
Entropy at 298.15 K (vibrations below 60 cm^-1 counted as 60): 417.7 J/(mol K)
Rotational constants (GHz): 2.015, 0.910, 0.862

**C1CC[C@@H](COC2CC2)[C@@H]2[C@@H](C1)CC[C@H]1SCSC[C@@H]21, C17H28OS2**

48
C1CC[C@@H](COC2CC2)[C@@H]2[C@@H](C1)CC[C@H]1SCSC[C@@H]21
H 0.718 -2.684 2.253
H -3.296 -1.503 1.447
C -0.698 0.802 -2.427
H -1.471 2.804 -2.204
C 0.131 0.464 -1.178
H -2.493 -2.475 0.226
C 0.023 -2.469 1.442
C 3.451 2.796 1.392
H -0.024 1.216 -3.181
H -2.442 1.746 -3.187
C 1.862 -1.655 -0.092
H 0.630 2.556 -1.082
O 1.646 1.512 0.369
C 0.562 -1.277 0.645
C -1.350 -2.200 2.031
H 1.280 2.960 1.831
H -2.981 -0.580 -1.524
H 2.516 -0.790 -0.180
H -1.723 -3.098 2.525
H 1.638 -2.017 -1.097
H -1.072 -0.136 -2.843
S -0.004 -3.977 0.419
H 3.023 3.528 -0.658
C 0.463 1.723 -0.390
S 2.847 -2.921 0.735
H 3.732 3.203 2.351
H 0.804 -0.499 1.375
H -2.455 2.111 -0.209
H -0.352 2.013 0.282
H -0.639 -1.511 -1.096
H -1.234 -1.429 2.800
H -1.685 0.327 1.079
C -2.918 0.075 -0.649
C 1.780 -4.352 0.433
H 4.098 2.025 1.003
H 2.633 4.745 0.649
H -3.776 1.925 -1.324
C 2.795 3.713 0.381
H 1.091 0.112 -1.562
H 2.009 -5.074 1.214
C -0.463 -0.709 -0.365
H 2.005 -4.793 -0.537
H -3.869 -0.040 -0.122
C -2.328 -1.702 0.984
C -2.788 1.534 -1.075
C -1.858 1.785 -2.265
C -1.824 -0.433 0.298
C 2.005 2.650 1.085

Vibrational wavenumbers, cm⁻¹: 30, 35, 46, 67, 77, 94, 116, 120, 158, 175, 186, 204, 232, 251, 275, 288, 305, 321, 346, 363, 377, 404, 423, 457, 459, 482, 502, 538, 557, 597, 642, 685, 725, 748, 759, 771, 782, 796, 823, 824, 834, 849, 858, 887, 898, 936, 949, 964, 971, 976, 982, 1008, 1013, 1043, 1046, 1054, 1061, 1070, 1084, 1088, 1103, 1120, 1125, 1132, 1133, 1145, 1162, 1166, 1184, 1193, 1199, 1212, 1215, 1234, 1239, 1247, 1248, 1257, 1272, 1278, 1289, 1304, 1312, 1322, 1324, 1332, 1342, 1356, 1372, 1373, 1381, 1386, 1389, 1394, 1396, 1403, 1410, 1418, 1446, 1458, 1463, 1471, 1483, 1487, 1493, 1497, 1506, 1510, 1514, 1524, 2969, 2982, 2992, 3011, 3015, 3018, 3023, 3026, 3033, 3038, 3038, 3045, 3055, 3057, 3060, 3060, 3068, 3071, 3076, 3082, 3082, 3117, 3118, 3127, 3148, 3155, 3238, 3252
Zero-point energy: 268.5 kcal/mol
Entropy at 298.15 K (vibrations below 60 cm^-1 counted as 60): 599.8 J/(mol K)
Rotational constants (GHz): 0.333, 0.238, 0.164

**C1CC[C@@H](COC2CC2)[C@@H]2[C@H](C1)CC[C@@H]1SCSC[C@@H]21, C17H28OS2**

48
C1CC[C@@H](COC2CC2)[C@@H]2[C@H](C1)CC[C@@H]1SCSC[C@@H]21
C 1.403 2.075 0.306
H 0.386 -3.089 0.418
H 1.726 -1.408 1.468
C 2.712 1.684 -0.390
H 3.461 0.598 1.333
H -4.134 0.074 4.060
H -0.995 1.667 -1.028
H -2.055 0.266 -0.950
H 0.848 0.196 -1.884
H 3.358 2.563 -0.408
H -4.343 1.986 2.393
H 1.628 2.813 1.080
C 0.638 0.941 0.993
C 1.227 -2.693 -0.158
C -3.554 0.031 3.151
H -2.303 -0.494 -4.784
H 0.513 -3.611 -1.979
C 3.463 0.513 0.243
C 1.594 -1.314 0.385
H 2.060 -3.386 -0.025
H -2.845 -0.984 -3.171
H 2.896 -0.858 -1.285
C 0.836 -2.630 -1.628
O -1.293 0.504 2.356
H -0.322 2.323 2.321
S -0.597 -1.665 -3.652
H -2.242 1.711 3.774
C -2.435 0.994 2.983
H 1.697 -2.348 -2.239
H 2.521 1.436 -1.436
C -0.618 1.520 1.634
H 1.247 0.623 1.844
H -3.602 0.911 1.114
C 0.402 -0.356 0.184
S -1.665 1.102 -3.163
H -0.446 -0.849 0.672
H 4.508 0.573 -0.064
H 3.672 -1.616 0.082
H 0.761 2.590 -0.414
C -3.678 1.168 2.160
H -1.195 -1.992 -1.367
H -3.395 -0.956 2.745
C -0.288 -1.626 -1.864
C -2.013 -0.564 -3.738
C 2.936 -0.855 -0.192
C 0.019 -0.224 -1.309
C -1.193 0.696 -1.470
H -1.302 1.959 0.902

Vibrational wavenumbers, cm⁻¹: 20, 34, 54, 70, 82, 108, 118, 144, 182, 193, 207, 234, 252, 261, 274, 297, 305, 325, 344, 351, 375, 388, 410, 437, 457, 472, 488, 521, 544, 607, 646, 695, 748, 760, 762, 789, 795, 802, 807, 826, 833, 857, 859, 876, 914, 923, 933, 959, 975, 983, 993, 998, 1017, 1042, 1048, 1054, 1070, 1072, 1081, 1094, 1101, 1115, 1120, 1130, 1136, 1145, 1154, 1168, 1182, 1199, 1200, 1204, 1213, 1219, 1233, 1247, 1252, 1258, 1267, 1275, 1290, 1295, 1306, 1326, 1332, 1343, 1347, 1365, 1370, 1377, 1380, 1384, 1385, 1392, 1399, 1412, 1416, 1433, 1435, 1437, 1458, 1462, 1491, 1493, 1497, 1500, 1504, 1510, 1514, 1528, 2987, 2994, 3004, 3012, 3016, 3018, 3019, 3020, 3024, 3026, 3034, 3039, 3043, 3048, 3057, 3060, 3064, 3070, 3070, 3080, 3087, 3121, 3127, 3145, 3145, 3155, 3236, 3251
Zero-point energy: 268.6 kcal/mol
Entropy at 298.15 K (vibrations below 60 cm^-1 counted as 60): 592.4 J/(mol K)
Rotational constants (GHz): 0.310, 0.236, 0.181